Conformers, computed (isolated molecules, atoms numbered as in the SMILES, hydrogens last, from a machine-learned potential, ±0.1 kcal/mol):

C(/CC1CC1)=N/CC1CC1

{"conformer": "1", "shape": "N6-C1-C2-C3 117°; C1-C2-C3-C4 151°; C1-N6-C7-C8 -105°; N6-C7-C8-C9 161°", "energy_above_the_lowest_kcal_per_mol": 0.00}
{"conformer": "2", "shape": "N6-C1-C2-C3 -127°; C1-C2-C3-C4 -83°; C1-N6-C7-C8 107°; N6-C7-C8-C9 -159°", "energy_above_the_lowest_kcal_per_mol": 0.04}
{"conformer": "3", "shape": "N6-C1-C2-C3 -104°; C1-C2-C3-C4 -82°; C1-N6-C7-C8 172°; N6-C7-C8-C9 37°", "energy_above_the_lowest_kcal_per_mol": 0.09}
{"conformer": "4", "shape": "N6-C1-C2-C3 -124°; C1-C2-C3-C4 156°; C1-N6-C7-C8 174°; N6-C7-C8-C9 -35°", "energy_above_the_lowest_kcal_per_mol": 0.15}
{"conformer": "5", "shape": "N6-C1-C2-C3 -105°; C1-C2-C3-C4 93°; C1-N6-C7-C8 136°; N6-C7-C8-C9 -153°", "energy_above_the_lowest_kcal_per_mol": 0.33}

C(/CCc1ccccc1)=N/CC1CC1

{"conformer": "1", "shape": "N10-C1-C2-C3 -107°; C1-C2-C3-C4 68°; C2-C3-C4-C5 83°; C1-N10-C11-C12 169°; N10-C11-C12-C13 -155°", "energy_above_the_lowest_kcal_per_mol": 0.00}
{"conformer": "2", "shape": "N10-C1-C2-C3 -105°; C1-C2-C3-C4 69°; C2-C3-C4-C5 -90°; C1-N10-C11-C12 178°; N10-C11-C12-C13 35°", "energy_above_the_lowest_kcal_per_mol": 0.27}
{"conformer": "3", "shape": "N10-C1-C2-C3 -98°; C1-C2-C3-C4 71°; C2-C3-C4-C5 84°; C1-N10-C11-C12 -114°; N10-C11-C12-C13 158°", "energy_above_the_lowest_kcal_per_mol": 0.57}
{"conformer": "4", "shape": "N10-C1-C2-C3 115°; C1-C2-C3-C4 179°; C2-C3-C4-C5 -80°; C1-N10-C11-C12 -101°; N10-C11-C12-C13 93°", "energy_above_the_lowest_kcal_per_mol": 1.30}
{"conformer": "5", "shape": "N10-C1-C2-C3 -176°; C1-C2-C3-C4 180°; C2-C3-C4-C5 -92°; C1-N10-C11-C12 118°; N10-C11-C12-C13 -159°", "energy_above_the_lowest_kcal_per_mol": 1.73}

C(/CCc1ccccc1)=N\CC1CC1

{"conformer": "1", "shape": "N10-C1-C2-C3 -119°; C1-C2-C3-C4 61°; C2-C3-C4-C5 -113°; C1-N10-C11-C12 -113°; N10-C11-C12-C13 155°", "energy_above_the_lowest_kcal_per_mol": 0.00}
{"conformer": "2", "shape": "N10-C1-C2-C3 3°; C1-C2-C3-C4 -179°; C2-C3-C4-C5 -88°; C1-N10-C11-C12 120°; N10-C11-C12-C13 -85°", "energy_above_the_lowest_kcal_per_mol": 0.03}
{"conformer": "3", "shape": "N10-C1-C2-C3 -118°; C1-C2-C3-C4 -179°; C2-C3-C4-C5 96°; C1-N10-C11-C12 115°; N10-C11-C12-C13 -157°", "energy_above_the_lowest_kcal_per_mol": 0.62}
{"conformer": "4", "shape": "N10-C1-C2-C3 -105°; C1-C2-C3-C4 -62°; C2-C3-C4-C5 100°; C1-N10-C11-C12 -120°; N10-C11-C12-C13 -33°", "energy_above_the_lowest_kcal_per_mol": 0.67}
{"conformer": "5", "shape": "N10-C1-C2-C3 98°; C1-C2-C3-C4 58°; C2-C3-C4-C5 -97°; C1-N10-C11-C12 112°; N10-C11-C12-C13 80°", "energy_above_the_lowest_kcal_per_mol": 0.84}

C(/CCc1ccccc1)=N/CCc1ccccc1

{"conformer": "1", "shape": "N10-C1-C2-C3 -106°; C1-C2-C3-C4 70°; C2-C3-C4-C5 -87°; C1-N10-C11-C12 172°; N10-C11-C12-C13 -70°", "energy_above_the_lowest_kcal_per_mol": 0.00}
{"conformer": "2", "shape": "N10-C1-C2-C3 114°; C1-C2-C3-C4 62°; C2-C3-C4-C5 -100°; C1-N10-C11-C12 -113°; N10-C11-C12-C13 67°", "energy_above_the_lowest_kcal_per_mol": 0.22}
{"conformer": "3", "shape": "N10-C1-C2-C3 -107°; C1-C2-C3-C4 70°; C2-C3-C4-C5 -90°; C1-N10-C11-C12 149°; N10-C11-C12-C13 179°", "energy_above_the_lowest_kcal_per_mol": 0.63}
{"conformer": "4", "shape": "N10-C1-C2-C3 -89°; C1-C2-C3-C4 -62°; C2-C3-C4-C5 -82°; C1-N10-C11-C12 -105°; N10-C11-C12-C13 71°", "energy_above_the_lowest_kcal_per_mol": 1.52}

C(/Cc1ccccc1)=N/Cc1ccccc1

{"conformer": "1", "shape": "N9-C1-C2-C3 124°; C1-C2-C3-C4 -81°; C1-N9-C10-C11 -79°; N9-C10-C11-C12 136°", "energy_above_the_lowest_kcal_per_mol": 0.00}
{"conformer": "2", "shape": "N9-C1-C2-C3 65°; C1-C2-C3-C4 35°; C1-N9-C10-C11 -114°; N9-C10-C11-C12 -53°", "energy_above_the_lowest_kcal_per_mol": 0.58}
{"conformer": "3", "shape": "N9-C1-C2-C3 -65°; C1-C2-C3-C4 147°; C1-N9-C10-C11 110°; N9-C10-C11-C12 -134°", "energy_above_the_lowest_kcal_per_mol": 0.63}
{"conformer": "4", "shape": "N9-C1-C2-C3 -164°; C1-C2-C3-C4 -88°; C1-N9-C10-C11 -73°; N9-C10-C11-C12 144°", "energy_above_the_lowest_kcal_per_mol": 1.50}

C(/Cc1ccccc1)=N\Cc1ccccc1

{"conformer": "1", "shape": "N9-C1-C2-C3 -111°; C1-C2-C3-C4 59°; C1-N9-C10-C11 -112°; N9-C10-C11-C12 -112°", "energy_above_the_lowest_kcal_per_mol": 0.00}
{"conformer": "2", "shape": "N9-C1-C2-C3 110°; C1-C2-C3-C4 117°; C1-N9-C10-C11 112°; N9-C10-C11-C12 -71°", "energy_above_the_lowest_kcal_per_mol": 0.01}
{"conformer": "3", "shape": "N9-C1-C2-C3 -109°; C1-C2-C3-C4 55°; C1-N9-C10-C11 -110°; N9-C10-C11-C12 -74°", "energy_above_the_lowest_kcal_per_mol": 0.19}
{"conformer": "4", "shape": "N9-C1-C2-C3 -111°; C1-C2-C3-C4 57°; C1-N9-C10-C11 -119°; N9-C10-C11-C12 134°", "energy_above_the_lowest_kcal_per_mol": 0.22}
{"conformer": "5", "shape": "N9-C1-C2-C3 -115°; C1-C2-C3-C4 65°; C1-N9-C10-C11 120°; N9-C10-C11-C12 -126°", "energy_above_the_lowest_kcal_per_mol": 0.54}